# Isomers, calculated (gas phase, 298.15 K)

## C8H15N (±0.19 kcal/mol)

isomer: enthalpy above the lowest of these (kcal/mol)
CC(C)/C=C(/N)C1CC1: 2.3
CC(C)/C=C(\N)C1CC1: 0.0

## C12H17N3O2S3 (±0.3 kcal/mol)

O=S(=O)(N[C@@H]1C[C@H]2C[C@@H]3CCCS[C@H]3[C@@H]21)c1cnns1: 24.2
O=S(=O)(N[C@@H]1C[C@@H]2C[C@@H]3CCCS[C@@H]3[C@H]21)c1cnns1: 22.7
O=S(=O)(N[C@@H]1C[C@H]2C[C@@H]3CCCS[C@@H]3[C@H]21)c1cnns1: 0.8
O=S(=O)(N[C@@H]1C[C@@H]2C[C@H]3CCCS[C@@H]3[C@@H]21)c1cnns1: 0.0

## C13H10N6O3S2 (±1 kcal/mol)

NCC#Cc1c(Sc2noc(SCO)n2)nnc2[nH]cc(C=O)c12: 57.0
C=C(C(=O)O)c1ccnc(Sc2c[nH]nc2OCc2nnsn2)c1: 0.0